## Computed reaction enthalpies from bond strengths (isolated molecules, 298.15 K, bond dissociation enthalpies in kcal/mol, ±0.6 kcal/mol)

CC(=O)C1CC(F)C(=O)O1 + [H][H] → O=CC1CC(F)C(=O)O1 + C: ΔH -3.8 kcal/mol
  broken: C-C in CC(=O)C1CC(F)C(=O)O1 87.9, H-H in [H][H] 104.1
  formed: C-H in O=CC1CC(F)C(=O)O1 91.1, C-H in C 104.7

COC(O)(Cc1ccc(C)cc1)C(C)C + N → CON + Cc1ccc(CC(O)C(C)C)cc1: ΔH 46.8 kcal/mol
  broken: O-C in COC(O)(Cc1ccc(C)cc1)C(C)C 89.5, N-H in N 107.2
  formed: O-N in CON 55.3, C-H in Cc1ccc(CC(O)C(C)C)cc1 94.6